Conformers of O/N=C\c1cc(/N=C\N2CCC(OC(F)(F)F)CC2)ccc1Br (calculated, gas phase, atoms numbered as in the SMILES, hydrogens last, ±0.4 kJ/mol)

conformer: shape | relative energy (kJ/mol)
- 1: H24-O1-N2-C3 178°; N2-C3-C4-C5 30°; C5-C6-N7-C8 -75°; N7-C8-N9-C10 -7°; C11-C12-O13-C14 131° | 0.00
- 2: H24-O1-N2-C3 176°; N2-C3-C4-C5 34°; C5-C6-N7-C8 119°; N7-C8-N9-C10 161°; C11-C12-O13-C14 136° | 8.04
- 3: H24-O1-N2-C3 -176°; N2-C3-C4-C5 -31°; C5-C6-N7-C8 -110°; N7-C8-N9-C10 -3°; C11-C12-O13-C14 69° | 10.54
- 4: H24-O1-N2-C3 -179°; N2-C3-C4-C5 -106°; C5-C6-N7-C8 -118°; N7-C8-N9-C10 2°; C11-C12-O13-C14 -137° | 16.71